**Conformers, computed (gas phase, atoms numbered as in the SMILES, hydrogens last, from a machine-learned potential, ±0.4 kJ/mol)**

NC(=O)[C@]12CCCN[C@]1(CNc1ccc3nnccc3c1)CC2

conformer	shape	energy above the lowest (kJ/mol)
1	H24-N1-C2-O3 8°; N1-C2-C4-C5 -60°; N8-C9-C10-N11 -57°; C9-C10-N11-C12 171°; C10-N11-C12-C13 22°; C2 on C4 axial; C23 on C4 equatorial; C10 on C9 axial; C22 on C9 equatorial; hydrogen bond N8-H···O3 2.06 Å; hydrogen bond N11-H···N8 2.19 Å	0.00
2	H24-N1-C2-O3 165°; N1-C2-C4-C5 116°; N8-C9-C10-N11 -66°; C9-C10-N11-C12 102°; C10-N11-C12-C13 -155°; C2 on C4 axial; C23 on C4 equatorial; C10 on C9 axial; C22 on C9 equatorial; hydrogen bond N1-H···N8 1.96 Å	3.67
3	H24-N1-C2-O3 168°; N1-C2-C4-C5 -60°; N8-C9-C10-N11 -59°; C9-C10-N11-C12 -110°; C10-N11-C12-C13 -35°; C2 on C4 axial; C23 on C4 equatorial; C10 on C9 axial; C22 on C9 equatorial; hydrogen bond N8-H···O3 2.08 Å	3.84
4	H24-N1-C2-O3 7°; N1-C2-C4-C5 117°; N8-C9-C10-N11 -65°; C9-C10-N11-C12 -120°; C10-N11-C12-C13 22°; C2 on C4 axial; C23 on C4 equatorial; C10 on C9 axial; C22 on C9 equatorial; hydrogen bond N1-H···N8 1.97 Å	12.10
5	H24-N1-C2-O3 161°; N1-C2-C4-C5 122°; N8-C9-C10-N11 177°; C9-C10-N11-C12 -162°; C10-N11-C12-C13 45°; C2 on C4 axial; C23 on C4 equatorial; C10 on C9 axial; C22 on C9 equatorial; hydrogen bond N1-H···N8 1.97 Å	26.45

CN(C)c1cncc(C(C)(C)C)c1

conformer	shape	energy above the lowest (kJ/mol)
1	C1-N2-C4-C5 -18°; C7-C8-C9-C10 2°	0.00
2	C1-N2-C4-C5 162°; C7-C8-C9-C10 -59°	0.03

C#CCC(=O)/C=C(/O)CC#N

conformer	shape	energy above the lowest (kJ/mol)
1	C2-C3-C4-O5 -143°; C3-C4-C6-C7 177°; C6-C7-O8-H16 -180°; C6-C7-C9-C10 -180°	0.00
2	C2-C3-C4-O5 -136°; C3-C4-C6-C7 179°; C6-C7-O8-H16 -179°; C6-C7-C9-C10 179°	0.04
3	C2-C3-C4-O5 -137°; C3-C4-C6-C7 177°; C6-C7-O8-H16 3°; C6-C7-C9-C10 -109°	3.50
4	C2-C3-C4-O5 -143°; C3-C4-C6-C7 -180°; C6-C7-O8-H16 -3°; C6-C7-C9-C10 122°	3.88